**Conformers (computed, gas phase, atoms numbered as in the SMILES, hydrogens last, from a machine-learned potential, ±0.004 eV)**

O=C(Oc1ccccc1)[C@@H]1CC[C@@H]2CNCCC[C@@]23CCOC[C@H]13

conformer: shape | energy above the lowest (eV)
1: O1-C2-O3-C4 4°; C2-O3-C4-C5 118°; O1-C2-C10-C11 39° | 0.000
2: O1-C2-O3-C4 3°; C2-O3-C4-C5 124°; O1-C2-C10-C11 42° | 0.002
3: O1-C2-O3-C4 -3°; C2-O3-C4-C5 -59°; O1-C2-C10-C11 -129° | 0.029
4: O1-C2-O3-C4 -5°; C2-O3-C4-C5 128°; O1-C2-C10-C11 -162° | 0.036

O=C(Oc1ccccc1)[C@@H]1CCC[C@H](Nc2ccccc2)C1

1: O1-C2-O3-C4 1°; C2-O3-C4-C5 -114°; O1-C2-C10-C11 110°; C13-C14-N15-C16 89°; C14-N15-C16-C17 -16°; C2 on C10 equatorial; N15 on C14 equatorial | 0.000
2: O1-C2-O3-C4 2°; C2-O3-C4-C5 -119°; O1-C2-C10-C11 18°; C13-C14-N15-C16 89°; C14-N15-C16-C17 -17°; C2 on C10 equatorial; N15 on C14 equatorial | 0.009
3: O1-C2-O3-C4 -174°; C2-O3-C4-C5 71°; O1-C2-C10-C11 18°; C13-C14-N15-C16 150°; C14-N15-C16-C17 -165°; C2 on C10 equatorial; N15 on C14 equatorial | 0.109
4: O1-C2-O3-C4 -2°; C2-O3-C4-C5 -111°; O1-C2-C10-C11 108°; C13-C14-N15-C16 166°; C14-N15-C16-C17 82°; C2 on C10 equatorial; N15 on C14 equatorial | 0.122
5: O1-C2-O3-C4 -1°; C2-O3-C4-C5 -95°; O1-C2-C10-C11 109°; C13-C14-N15-C16 72°; C14-N15-C16-C17 97°; C2 on C10 equatorial; N15 on C14 equatorial | 0.129

O=C(Oc1ccccc1)[C@@H]1CCCCC[C@H](C(F)F)C1

1: O1-C2-O3-C4 -3°; C2-O3-C4-C5 117°; O1-C2-C10-C11 101°; C15-C16-C17-F18 176° | 0.000
2: O1-C2-O3-C4 3°; C2-O3-C4-C5 63°; O1-C2-C10-C11 18°; C15-C16-C17-F18 59° | 0.025
3: O1-C2-O3-C4 -2°; C2-O3-C4-C5 122°; O1-C2-C10-C11 -114°; C15-C16-C17-F18 172° | 0.038
4: O1-C2-O3-C4 -2°; C2-O3-C4-C5 -120°; O1-C2-C10-C11 97°; C15-C16-C17-F18 58° | 0.045
5: O1-C2-O3-C4 0°; C2-O3-C4-C5 -94°; O1-C2-C10-C11 -96°; C15-C16-C17-F18 177° | 0.069

O=C(Oc1ccccc1)[C@@H]1CCCCCO1

1: O1-C2-O3-C4 -1°; C2-O3-C4-C5 58°; O1-C2-C10-C11 104° | 0.000
2: O1-C2-O3-C4 0°; C2-O3-C4-C5 107°; O1-C2-C10-C11 -78° | 0.036
3: O1-C2-O3-C4 -4°; C2-O3-C4-C5 127°; O1-C2-C10-C11 98° | 0.081
4: O1-C2-O3-C4 5°; C2-O3-C4-C5 123°; O1-C2-C10-C11 5° | 0.097
5: O1-C2-O3-C4 -1°; C2-O3-C4-C5 -57°; O1-C2-C10-C11 116° | 0.105

O=C(Oc1ccccc1)[C@@H]1CCCCO1

1: O1-C2-O3-C4 0°; C2-O3-C4-C5 65°; O1-C2-C10-C11 118°; C2 on C10 axial | 0.000
2: O1-C2-O3-C4 1°; C2-O3-C4-C5 125°; O1-C2-C10-C11 127°; C2 on C10 axial | 0.005
3: O1-C2-O3-C4 -1°; C2-O3-C4-C5 -119°; O1-C2-C10-C11 106°; C2 on C10 equatorial | 0.016
4: O1-C2-O3-C4 -169°; C2-O3-C4-C5 -101°; O1-C2-C10-C11 9°; C2 on C10 equatorial | 0.155
5: O1-C2-O3-C4 -1°; C2-O3-C4-C5 -119°; O1-C2-C10-C11 109° | 0.171

O=C(Oc1ccccc1)[C@@H]1CCCCc2nc[nH]c21

1: O1-C2-O3-C4 -2°; C2-O3-C4-C5 -67°; O1-C2-C10-C11 107°; hydrogen bond N18-H···O1 2.08 Å | 0.000
2: O1-C2-O3-C4 6°; C2-O3-C4-C5 -87°; O1-C2-C10-C11 10° | 0.072
3: O1-C2-O3-C4 -2°; C2-O3-C4-C5 109°; O1-C2-C10-C11 120°; hydrogen bond N18-H···O1 2.11 Å | 0.082